Computed proton affinities (isolated molecules, 298.15 K, ±0.02 eV)

**NCc1cc2cccc(N)c2[nH]1**

{"ion_formed": "Nc1cccc2cc(C[NH3+])[nH]c12", "atom": "N", "proton_affinity_ev": 9.430}
{"ion_formed": "NCc1cc2cccc([NH3+])c2[nH]1", "atom": "N", "proton_affinity_ev": 9.340}

**NCc1cc2cccc(S)c2[nH]1**

{"ion_formed": "[NH3+]Cc1cc2cccc(S)c2[nH]1", "atom": "N", "proton_affinity_ev": 9.373}
{"ion_formed": "NCc1cc2cccc([SH2+])c2[nH]1", "atom": "S", "proton_affinity_ev": 8.400}